A relaxed molecule, calculated positions (Å). Atoms in the order of the SMILES, hydrogens last

N[C@](O)(CCO)c1ccc(C(F)(F)F)cc1

28
N[C@](O)(CCO)c1ccc(C(F)(F)F)cc1
N -0.654 2.410 1.384
C -1.062 1.407 0.431
O -1.587 2.040 -0.728
C -2.144 0.542 1.093
C -2.595 -0.650 0.278
O -3.191 -0.176 -0.934
C 0.157 0.559 0.085
C 0.491 0.281 -1.236
C 1.583 -0.529 -1.533
C 2.344 -1.066 -0.504
C 3.547 -1.902 -0.817
F 3.756 -2.844 0.112
F 4.665 -1.163 -0.873
F 3.435 -2.524 -1.995
C 2.024 -0.788 0.822
C 0.936 0.022 1.112
H 0.070 2.985 0.969
H -1.442 3.020 1.566
H -2.217 1.432 -1.135
H -3.002 1.185 1.303
H -1.758 0.180 2.045
H -3.324 -1.228 0.850
H -1.743 -1.295 0.051
H -3.346 -0.921 -1.516
H -0.097 0.712 -2.031
H 1.838 -0.741 -2.560
H 2.622 -1.203 1.621
H 0.692 0.254 2.138